Conformers, computed (gas phase, atoms numbered as in the SMILES, hydrogens last, from a machine-learned potential, ±0.1 kcal/mol):

CNc1onc(N[C@H](C#N)[C@@H](N)O)c1[C@H](N)CNCN:

| conformer | shape | energy above the lowest (kcal/mol) |
| --- | --- | --- |
| 1 | C1-N2-C3-O4 -23°; N5-C6-N7-C8 1°; C6-N7-C8-C9 -156°; N7-C8-C11-N12 -166°; C8-C11-N12-H28 68°; hydrogen bond N2-H···N16 2.26 Å; hydrogen bond N7-H···N18 2.18 Å; hydrogen bond O13-H···N5 2.01 Å | 0.00 |
| 2 | C1-N2-C3-O4 34°; N5-C6-N7-C8 -14°; C6-N7-C8-C9 -66°; N7-C8-C11-N12 58°; C8-C11-N12-H28 68° | 3.42 |
| 3 | C1-N2-C3-O4 -12°; N5-C6-N7-C8 -16°; C6-N7-C8-C9 -152°; N7-C8-C11-N12 66°; C8-C11-N12-H28 50°; hydrogen bond N7-H···N16 2.08 Å | 3.66 |
| 4 | C1-N2-C3-O4 21°; N5-C6-N7-C8 11°; C6-N7-C8-C9 -86°; N7-C8-C11-N12 -56°; C8-C11-N12-H28 171°; hydrogen bond N2-H···N16 2.30 Å | 6.45 |
| 5 | C1-N2-C3-O4 -5°; N5-C6-N7-C8 -43°; C6-N7-C8-C9 -77°; N7-C8-C11-N12 -176°; C8-C11-N12-H28 71°; hydrogen bond N2-H···N20 2.07 Å | 6.67 |

CNc1onc(N[C@H](C#N)[C@@H](N)O)c1[C@@H](N)CNCN:

| conformer | shape | energy above the lowest (kcal/mol) |
| --- | --- | --- |
| 1 | C1-N2-C3-O4 -14°; N5-C6-N7-C8 -16°; C6-N7-C8-C9 -70°; N7-C8-C11-N12 -59°; C8-C11-N12-H28 178°; hydrogen bond N7-H···N16 2.16 Å | 0.00 |
| 2 | C1-N2-C3-O4 -16°; N5-C6-N7-C8 -18°; C6-N7-C8-C9 -71°; N7-C8-C11-N12 64°; C8-C11-N12-H28 69° | 0.98 |
| 3 | C1-N2-C3-O4 25°; N5-C6-N7-C8 -10°; C6-N7-C8-C9 66°; N7-C8-C11-N12 -175°; C8-C11-N12-H28 -79°; hydrogen bond N2-H···N16 2.23 Å | 1.06 |
| 4 | C1-N2-C3-O4 -16°; N5-C6-N7-C8 -20°; C6-N7-C8-C9 -74°; N7-C8-C11-N12 65°; C8-C11-N12-H28 -79°; hydrogen bond N7-H···N16 2.26 Å | 1.53 |
| 5 | C1-N2-C3-O4 -20°; N5-C6-N7-C8 -13°; C6-N7-C8-C9 65°; N7-C8-C11-N12 -175°; C8-C11-N12-H28 -50° | 1.87 |